Conformers of CS[C@]1(CO)CC[C@H]1Oc1ccc[nH]1, computed (gas phase, atoms numbered as in the SMILES, hydrogens last, from a machine-learned potential, ±0.1 kcal/mol)

conformer: shape | relative energy (kcal/mol)
1: C1-S2-C3-C4 -46°; S2-C3-C4-O5 -57°; C3-C4-O5-H20 37°; C7-C8-O9-C10 -166°; C8-O9-C10-C11 10° | 0.00
2: C1-S2-C3-C4 -70°; S2-C3-C4-O5 -59°; C3-C4-O5-H20 49°; C7-C8-O9-C10 -76°; C8-O9-C10-C11 -1° | 0.15
3: C1-S2-C3-C4 -61°; S2-C3-C4-O5 -59°; C3-C4-O5-H20 46°; C7-C8-O9-C10 -178°; C8-O9-C10-C11 -119° | 1.07
4: C1-S2-C3-C4 -74°; S2-C3-C4-O5 64°; C3-C4-O5-H20 61°; C7-C8-O9-C10 -75°; C8-O9-C10-C11 -1° | 1.31